Distorted molecules: calculated positions (bohr) and forces (hartree/bohr, ±0.00018); atoms in the order of the SMILES, hydrogens last

C/C=C\[C@H]1C[C@@H]1P(C)C

Energy above the relaxed shape: 0.1015 hartree

atom x y z Fx Fy Fz
C1 -4.249 5.191 -2.094 0.0748 0.0493 0.0986
C2 -1.352 5.449 -0.909 -0.1561 0.1378 -0.0061
C3 0.258 3.814 -0.590 0.1550 -0.0985 0.0224
C4 0.439 1.208 -1.577 -0.0773 0.0024 0.0121
C5 2.701 0.155 -2.378 0.0727 -0.0646 -0.0534
C6 1.774 -0.863 0.076 -0.0201 0.0282 0.0271
P7 -0.012 -3.780 0.127 0.0606 -0.0276 0.0123
C8 2.919 -5.701 1.538 -0.0577 -0.0077 0.0267
C9 -1.827 -3.484 3.022 0.0695 -0.0455 0.0125
H10 -5.435 5.209 -0.382 -0.0030 0.0145 -0.0154
H11 -4.245 3.453 -2.678 -0.0085 -0.0994 -0.0452
H12 -4.426 6.512 -3.515 -0.0155 0.0297 -0.0233
H13 -1.029 7.278 0.143 -0.0059 -0.0173 -0.0195
H14 2.154 4.477 0.387 -0.0379 -0.0177 -0.0161
H15 -1.164 0.316 -2.648 0.0074 0.0211 0.0160
H16 4.420 1.260 -2.388 0.0008 -0.0008 0.0005
H17 2.620 -1.379 -3.978 0.0038 0.0366 0.0281
H18 2.524 -0.097 1.938 -0.0058 -0.0111 -0.0285
H19 2.042 -7.588 2.157 0.0217 0.0210 -0.0161
H20 4.450 -5.787 0.231 0.0070 -0.0076 -0.0106
H21 3.577 -4.826 3.338 -0.0058 0.0006 -0.0143
H22 -3.180 -2.369 2.456 -0.0798 0.0669 -0.0178
H23 -2.632 -5.229 3.595 -0.0062 -0.0192 0.0012
H24 -0.757 -2.757 4.574 0.0062 0.0091 0.0086

Bond to hydrogen, length, relaxed length, force on H away from its neighbour:
C1–H10 2.083 2.061 -0.0108
C1–H11 1.833 2.055 0.1086
C1–H12 1.948 2.061 0.0385
C2–H13 2.135 2.048 -0.0253
C3–H14 2.234 2.052 -0.0445
C4–H15 2.124 2.043 -0.0225
C5–H16 2.044 2.041 0.0002
C5–H17 2.218 2.043 -0.0457
C6–H18 2.149 2.051 -0.0307
C8–H19 2.171 2.061 -0.0316
C8–H20 2.015 2.059 0.0125
C8–H21 2.107 2.063 -0.0138
C9–H22 1.842 2.059 0.1046
C9–H23 2.005 2.057 0.0195
C9–H24 2.020 2.063 0.0132

O=C[C@H](/C=C\CCO)c1ccccc1

Energy above the relaxed shape: 0.0130 hartree

atom x y z Fx Fy Fz
O1 4.057 3.334 -0.933 0.0339 0.0080 -0.0038
C2 1.817 3.222 -0.904 -0.0250 -0.0146 0.0103
C3 0.412 0.829 -0.115 -0.0255 0.0038 -0.0104
C4 2.032 -1.485 -0.224 -0.0067 0.0124 0.0582
C5 2.855 -2.758 1.828 0.0085 -0.0075 -0.0335
C6 2.440 -2.173 4.496 -0.0259 0.0009 0.0261
C7 4.485 -0.443 5.579 0.0161 -0.0207 0.0039
O8 4.532 1.922 4.437 -0.0089 0.0158 0.0153
C9 -1.916 0.571 -1.872 -0.0037 -0.0070 0.0340
C10 -1.657 0.404 -4.430 0.0210 0.0120 -0.0188
C11 -3.756 0.214 -5.977 -0.0045 -0.0057 0.0023
C12 -6.141 -0.002 -4.993 -0.0244 0.0058 0.0344
C13 -6.506 0.116 -2.312 0.0187 -0.0054 -0.0251
C14 -4.367 0.370 -0.831 0.0086 0.0039 -0.0044
H15 0.616 4.841 -1.387 -0.0020 0.0034 -0.0020
H16 -0.279 1.172 1.833 0.0038 -0.0003 -0.0097
H17 2.584 -2.060 -1.990 0.0125 -0.0147 -0.0409
H18 4.092 -4.373 1.451 -0.0038 0.0042 0.0006
H19 2.359 -3.978 5.616 0.0009 0.0179 -0.0086
H20 0.582 -1.175 4.747 0.0154 -0.0101 0.0006
H21 4.139 -0.197 7.615 0.0024 0.0029 -0.0080
H22 6.363 -1.378 5.340 -0.0110 0.0035 0.0047
H23 5.002 1.799 2.713 0.0044 -0.0041 -0.0148
H24 0.212 0.631 -5.311 -0.0082 -0.0038 0.0046
H25 -3.536 0.183 -7.959 0.0039 -0.0003 -0.0188
H26 -7.808 -0.134 -6.167 0.0031 -0.0015 -0.0037
H27 -8.329 -0.074 -1.416 -0.0019 0.0012 -0.0040
H28 -4.546 0.460 1.175 -0.0018 0.0001 0.0115

Bond to hydrogen, length, relaxed length, force on H away from its neighbour:
C2–H15 2.073 2.087 0.0043
C3–H16 2.095 2.067 -0.0103
C4–H17 1.938 2.049 0.0452
C5–H18 2.069 2.050 -0.0057
C6–H19 2.126 2.063 -0.0198
C6–H20 2.124 2.061 -0.0181
C7–H21 2.080 2.055 -0.0079
C7–H22 2.111 2.069 -0.0119
O8–H23 1.791 1.821 0.0157
C10–H24 2.079 2.047 -0.0097
C11–H25 1.994 2.042 0.0191
C12–H26 2.043 2.042 -0.0003
C13–H27 2.040 2.041 -0.0002
C14–H28 2.016 2.044 0.0116

C=C/C=C(\F)C(=O)OC(F)(F)F

Energy above the relaxed shape: 0.1927 hartree

atom x y z Fx Fy Fz
C1 -2.219 2.671 5.507 0.0840 0.2861 -0.1070
C2 -0.855 3.494 2.976 -0.1225 -0.2339 0.1474
C3 -0.585 1.379 1.416 0.0909 0.0637 -0.1130
C4 0.914 1.715 -0.877 -0.0715 -0.0733 0.0583
F5 1.820 3.825 -1.539 0.0207 0.0516 -0.0146
C6 1.327 -0.318 -2.851 -0.0635 0.0470 0.1680
O7 2.437 -0.020 -4.576 0.1147 0.0407 -0.2002
O8 0.620 -2.527 -2.067 -0.0672 -0.0156 0.0856
C9 0.826 -4.570 -3.275 0.0273 -0.0979 -0.0503
F10 -0.166 -6.616 -2.106 -0.0083 0.0301 -0.0042
F11 -0.385 -4.457 -5.632 0.0387 -0.0037 0.0396
F12 3.388 -5.227 -3.266 -0.0316 0.0122 -0.0304
H13 -2.712 1.046 5.971 -0.0462 -0.1445 0.0412
H14 -2.724 4.825 6.603 0.0116 -0.0817 -0.0206
H15 -0.393 5.175 2.867 0.0469 0.1584 -0.0244
H16 -0.935 -0.517 1.559 -0.0240 -0.0393 0.0247

Bond to hydrogen, length, relaxed length, force on H away from its neighbour:
C1–H13 1.760 2.043 0.1572
C1–H14 2.469 2.041 -0.0828
C2–H15 1.747 2.043 0.1664
C3–H16 1.933 2.041 0.0447

C#CC[C@H]1C(=O)N[C@@H]1C(C)=O

Energy above the relaxed shape: 0.0699 hartree

atom x y z Fx Fy Fz
C1 0.969 1.797 5.588 0.0009 0.0001 -0.0015
C2 1.941 1.841 3.527 -0.0004 0.0003 0.0017
C3 3.041 1.865 0.995 0.0002 -0.0004 -0.0002
C4 1.078 1.317 -1.028 -0.0003 -0.0002 0.0002
C5 2.120 0.886 -3.709 0.0003 -0.0019 -0.0011
O6 3.190 2.175 -5.237 -0.0002 0.0005 0.0002
N7 1.369 -1.599 -3.688 0.0048 0.0023 -0.0016
C8 0.105 -1.455 -1.250 0.0094 0.0019 -0.0193
C9 -2.743 -1.701 -1.342 0.0606 -0.0050 -0.0272
C10 -3.478 -1.670 1.250 -0.1688 0.0111 -0.0285
O11 -3.832 -1.985 -3.334 -0.0108 0.0013 0.0152
H12 0.146 1.779 7.417 -0.0001 0.0000 0.0004
H13 4.551 0.463 0.885 0.0000 0.0000 0.0000
H14 3.895 3.701 0.619 0.0002 0.0004 0.0000
H15 -0.436 2.712 -0.999 0.0000 0.0002 0.0000
H16 0.969 -2.734 -5.164 0.0002 0.0003 0.0004
H17 0.884 -2.719 0.184 -0.0006 -0.0002 -0.0006
H18 -3.288 -0.097 2.348 0.0277 0.0377 0.0284
H19 -6.089 -1.293 0.866 0.0655 -0.0099 0.0124
H20 -3.789 -3.368 2.152 0.0114 -0.0388 0.0211

Bond to hydrogen, length, relaxed length, force on H away from its neighbour:
C1–H12 2.006 2.006 0.0004
C3–H13 2.063 2.063 0.0000
C3–H14 2.060 2.060 0.0004
C4–H15 2.059 2.059 0.0001
N7–H16 1.904 1.904 -0.0005
C8–H17 2.064 2.064 -0.0005
C10–H18 1.928 2.058 0.0497
C10–H19 2.666 2.051 -0.0673
C10–H20 1.948 2.062 0.0418

O=C(CCO)SCCF

Energy above the relaxed shape: 0.1243 hartree

atom x y z Fx Fy Fz
O1 -1.272 1.694 0.151 0.0660 -0.1031 0.0329
C2 -0.061 -0.479 0.938 -0.1056 0.1140 -0.0921
C3 0.464 -0.920 3.487 -0.0512 -0.0297 0.0678
C4 -0.263 1.331 5.129 -0.1408 -0.0600 -0.0386
O5 0.488 3.592 4.491 0.1065 0.0013 0.1354
S6 0.337 -2.934 -1.072 0.0013 -0.0117 -0.0228
C7 -0.750 -1.694 -4.150 0.0181 -0.0103 0.0275
C8 1.377 -0.150 -5.250 -0.1367 0.1042 0.0060
F9 0.245 0.849 -7.625 0.0258 -0.0166 0.0276
H10 2.327 -0.833 3.605 0.0967 -0.0144 0.0072
H11 -0.273 -2.939 4.306 0.0176 0.0526 -0.0219
H12 -0.067 0.818 6.978 0.0223 -0.0015 0.0522
H13 -2.595 1.182 4.966 0.0463 0.0084 0.0061
H14 -0.116 4.203 3.132 -0.0657 0.0465 -0.1372
H15 -2.613 -0.905 -3.975 0.0018 0.0201 0.0054
H16 -1.097 -3.380 -5.154 0.0045 -0.0227 -0.0174
H17 2.922 -1.054 -5.623 0.0899 -0.0551 -0.0257
H18 1.636 1.604 -4.069 0.0032 -0.0219 -0.0122

Bond to hydrogen, length, relaxed length, force on H away from its neighbour:
C3–H10 1.869 2.063 0.0962
C3–H11 2.300 2.064 -0.0596
C4–H12 1.929 2.056 0.0527
C4–H13 2.342 2.066 -0.0471
O5–H14 1.608 1.817 0.1583
C7–H15 2.031 2.053 0.0066
C7–H16 1.993 2.055 0.0272
C8–H17 1.828 2.057 0.1084
C8–H18 2.130 2.055 -0.0244

CC/C=C/[C@H]1C[C@H]1c1ccc(F)cc1

Energy above the relaxed shape: 0.2432 hartree

atom x y z Fx Fy Fz
C1 -3.038 -4.433 3.223 0.0311 -0.0216 -0.0139
C2 -3.284 -5.564 0.509 0.1288 0.0880 0.0482
C3 -2.856 -3.790 -1.565 0.0533 0.1597 0.1368
C4 -1.901 -1.171 -1.511 -0.0709 -0.1875 0.0683
C5 -1.674 0.060 -3.709 0.0485 0.1676 0.0561
C6 -2.332 3.040 -3.365 0.0514 -0.0477 0.0113
C7 0.481 2.210 -3.668 -0.0706 -0.0019 0.1362
C8 1.958 2.570 -0.937 0.0508 -0.1312 -0.1069
C9 2.037 4.462 0.538 -0.1281 0.1702 -0.0185
C10 3.268 4.941 2.666 0.0351 -0.0172 0.0659
C11 4.792 2.968 3.388 0.0205 0.0689 0.0324
F12 6.378 3.352 5.282 0.0077 -0.0026 0.0273
C13 5.174 1.012 1.899 0.0977 -0.1161 0.0213
C14 3.936 0.795 -0.175 -0.1172 -0.0728 -0.1498
H15 -3.579 -5.763 4.751 0.0116 0.0013 -0.0123
H16 -4.383 -2.951 3.431 -0.0034 0.0205 -0.0008
H17 -0.982 -3.795 3.401 -0.0323 -0.0035 0.0072
H18 -1.979 -7.008 0.114 0.0249 -0.0249 0.0075
H19 -4.834 -6.344 0.320 -0.1610 -0.0748 -0.0180
H20 -2.994 -4.430 -3.178 -0.0169 -0.0701 -0.1656
H21 -2.038 -0.557 0.368 0.0126 0.0290 0.0166
H22 -1.815 -0.730 -5.355 -0.0172 -0.0445 -0.0921
H23 -2.961 3.853 -1.560 0.0063 -0.0160 -0.0064
H24 -3.281 3.744 -4.871 -0.0224 0.0254 -0.0467
H25 1.367 2.380 -5.311 0.0426 0.0156 -0.0631
H26 0.543 6.053 -0.072 0.0327 -0.0269 0.0150
H27 3.104 6.513 3.975 -0.0035 0.0018 -0.0122
H28 6.626 -0.742 2.011 -0.0298 0.0521 0.0205
H29 3.788 -1.233 -1.417 0.0177 0.0593 0.0358

Bond to hydrogen, length, relaxed length, force on H away from its neighbour:
C1–H15 2.097 2.058 -0.0128
C1–H16 2.012 2.060 0.0173
C1–H17 2.160 2.060 -0.0312
C2–H18 1.986 2.069 0.0330
C2–H19 1.745 2.066 0.1783
C3–H20 1.741 2.054 0.1806
C4–H21 1.982 2.049 0.0239
C5–H22 1.831 2.045 0.1033
C6–H23 2.077 2.042 -0.0137
C6–H24 1.914 2.040 0.0572
C7–H25 1.874 2.047 0.0769
C9–H26 2.266 2.044 -0.0445
C10–H27 2.052 2.040 -0.0061
C13–H28 2.280 2.041 -0.0581
C14–H29 2.383 2.044 -0.0702

C=CCC#Cc1cccs1

Energy above the relaxed shape: 0.0119 hartree

atom x y z Fx Fy Fz
C1 1.503 1.557 -5.584 -0.0167 -0.0275 -0.0270
C2 2.818 3.310 -4.462 0.0393 0.0449 -0.0133
C3 2.934 3.832 -1.690 0.0212 0.0180 -0.0040
C4 1.505 2.084 -0.232 -0.0260 -0.0230 0.0276
C5 0.218 0.631 1.004 -0.0041 -0.0018 0.0000
C6 -1.359 -1.079 2.449 0.0331 -0.0068 -0.0242
C7 -1.163 -3.713 2.454 -0.0371 0.0325 0.0366
C8 -2.903 -4.801 4.222 -0.0064 0.0563 -0.0107
C9 -4.404 -2.945 5.355 0.0189 -0.0179 -0.0068
S10 -3.566 0.046 4.462 -0.0106 -0.0052 0.0059
H11 0.335 0.249 -4.529 -0.0002 0.0015 0.0009
H12 1.556 1.281 -7.646 0.0006 0.0039 0.0133
H13 4.083 4.633 -5.611 -0.0206 -0.0206 0.0150
H14 4.961 3.713 -1.102 -0.0139 0.0055 -0.0029
H15 2.264 5.800 -1.349 0.0066 -0.0124 0.0003
H16 0.103 -4.705 1.353 0.0244 -0.0176 -0.0210
H17 -3.148 -6.723 4.524 -0.0032 -0.0305 0.0058
H18 -5.860 -3.256 6.716 -0.0052 0.0007 0.0045

Bond to hydrogen, length, relaxed length, force on H away from its neighbour:
C1–H11 2.046 2.045 -0.0004
C1–H12 2.081 2.040 -0.0137
C2–H13 2.161 2.047 -0.0326
C3–H14 2.114 2.067 -0.0144
C3–H15 2.107 2.065 -0.0136
C7–H16 1.949 2.037 0.0367
C8–H17 1.961 2.038 0.0312
C9–H18 2.017 2.035 0.0067

CS[C@H]1CC[C@@H]1c1ccc(F)cc1

Energy above the relaxed shape: 0.1696 hartree

atom x y z Fx Fy Fz
C1 3.587 -4.425 1.114 -0.0987 0.1040 -0.0392
S2 0.567 -4.867 3.086 0.0244 -0.0019 -0.0053
C3 -1.758 -2.780 1.473 0.0952 -0.0106 0.0582
C4 -4.222 -2.772 2.615 -0.0044 0.0262 0.0093
C5 -4.417 -0.070 1.700 0.0001 0.0866 0.0618
C6 -1.313 0.038 1.654 -0.0830 -0.0387 0.0699
C7 -0.069 1.275 -0.195 0.1001 0.1257 -0.0458
C8 1.887 3.300 0.342 0.0025 -0.0369 0.1026
C9 3.221 4.748 -1.229 -0.1080 -0.0976 -0.0993
C10 2.636 4.259 -3.914 0.0281 0.0219 0.1015
F11 3.792 5.583 -5.540 0.0389 0.0402 -0.0506
C12 0.960 2.624 -4.587 -0.0652 -0.0437 0.0580
C13 -0.577 1.399 -2.639 -0.0313 -0.0481 -0.0869
H14 5.025 -5.572 1.539 0.0573 -0.0330 0.0343
H15 3.819 -2.135 0.816 0.0095 -0.0604 0.0198
H16 3.068 -4.936 -0.800 -0.0054 -0.0057 -0.0050
H17 -1.456 -3.238 -0.326 -0.0087 -0.0238 -0.0796
H18 -4.061 -3.068 4.621 -0.0098 0.0011 0.0063
H19 -5.470 -3.829 1.630 -0.0448 -0.0466 -0.0135
H20 -5.322 0.193 -0.155 0.0051 -0.0008 0.0100
H21 -5.157 1.582 3.314 0.0125 -0.0482 -0.0521
H22 -0.693 0.624 3.513 -0.0003 -0.0028 0.0059
H23 2.534 3.494 2.475 -0.0197 -0.0055 -0.0409
H24 4.592 5.871 -0.990 0.0997 0.0871 0.0370
H25 0.427 2.682 -6.411 -0.0202 -0.0110 -0.0608
H26 -2.202 0.123 -3.333 0.0260 0.0224 0.0046

Bond to hydrogen, length, relaxed length, force on H away from its neighbour:
C1–H14 1.888 2.054 0.0714
C1–H15 2.321 2.055 -0.0612
C1–H16 2.048 2.056 0.0075
C3–H17 1.881 2.064 0.0805
C4–H18 2.034 2.058 0.0053
C4–H19 1.909 2.053 0.0620
C5–H20 2.081 2.059 -0.0112
C5–H21 2.425 2.054 -0.0713
C6–H22 2.045 2.062 0.0045
C8–H23 2.237 2.044 -0.0452
C9–H24 1.788 2.040 0.1361
C12–H25 1.901 2.042 0.0637
C13–H26 2.180 2.045 -0.0340